A relaxed molecule: computed positions (Å); atoms in the order of the SMILES, hydrogens last

C=C[C@@H](CC)OC/C=C/C(=C)C

atom x y z
C1 3.024 -0.450 0.365
C2 2.192 -1.340 0.904
C3 0.786 -1.557 0.433
C4 0.563 -2.984 -0.037
C5 -0.829 -3.203 -0.608
O6 -0.140 -1.327 1.492
C7 -0.250 0.041 1.868
C8 -0.907 0.866 0.807
C9 -0.310 1.912 0.220
C10 -0.902 2.752 -0.819
C11 -0.192 3.763 -1.340
C12 -2.298 2.449 -1.278
H13 2.704 0.183 -0.453
H14 4.039 -0.335 0.715
H15 2.515 -1.965 1.730
H16 0.578 -0.867 -0.393
H17 1.322 -3.212 -0.788
H18 0.737 -3.653 0.809
H19 -1.589 -3.015 0.148
H20 -0.946 -4.224 -0.967
H21 -1.012 -2.529 -1.446
H22 -0.853 0.033 2.775
H23 0.733 0.455 2.111
H24 -1.905 0.564 0.513
H25 0.699 2.174 0.529
H26 0.812 3.971 -0.999
H27 -0.601 4.399 -2.112
H28 -2.365 1.435 -1.673
H29 -2.605 3.143 -2.056
H30 -3.003 2.522 -0.450

Double bonds: C1=C2, C8=C9, C10=C11